## Conformers, computed (isolated molecules, atoms numbered as in the SMILES, hydrogens last, machine-learned potential, ±0.004 eV)

### CC(=O)O/C(=C/C(F)F)C1CC1

conformer	shape	energy above the lowest (eV)
1	C1-C2-O4-C5 -175°; C2-O4-C5-C6 -125°; C5-C6-C7-F8 -132°; O4-C5-C10-C11 55°	0.000
2	C1-C2-O4-C5 -178°; C2-O4-C5-C6 -90°; C5-C6-C7-F8 -109°; O4-C5-C10-C11 -142°	0.040
3	C1-C2-O4-C5 -172°; C2-O4-C5-C6 -126°; C5-C6-C7-F8 -31°; O4-C5-C10-C11 49°	0.116
4	C1-C2-O4-C5 -177°; C2-O4-C5-C6 -117°; C5-C6-C7-F8 -143°; O4-C5-C10-C11 146°	0.152

### CC(=O)O/C(=C\C(F)F)C1CC1

conformer	shape	energy above the lowest (eV)
1	C1-C2-O4-C5 -173°; C2-O4-C5-C6 55°; C5-C6-C7-F8 155°; O4-C5-C10-C11 40°	0.000
2	C1-C2-O4-C5 -175°; C2-O4-C5-C6 -119°; C5-C6-C7-F8 124°; O4-C5-C10-C11 78°	0.014
3	C1-C2-O4-C5 -173°; C2-O4-C5-C6 -97°; C5-C6-C7-F8 126°; O4-C5-C10-C11 -91°	0.021
4	C1-C2-O4-C5 -176°; C2-O4-C5-C6 58°; C5-C6-C7-F8 156°; O4-C5-C10-C11 157°	0.043

### NCc1ncc(CCCc2ccccc2)cc1Cl

conformer	shape	energy above the lowest (eV)
1	H19-N1-C2-C3 56°; N1-C2-C3-N4 0°; C5-C6-C7-C8 117°; C6-C7-C8-C9 -60°; C7-C8-C9-C10 -58°	0.000
2	H19-N1-C2-C3 48°; N1-C2-C3-N4 -8°; C5-C6-C7-C8 -120°; C6-C7-C8-C9 60°; C7-C8-C9-C10 60°	0.001
3	H19-N1-C2-C3 56°; N1-C2-C3-N4 -1°; C5-C6-C7-C8 67°; C6-C7-C8-C9 59°; C7-C8-C9-C10 58°	0.003
4	H19-N1-C2-C3 61°; N1-C2-C3-N4 101°; C5-C6-C7-C8 -69°; C6-C7-C8-C9 -59°; C7-C8-C9-C10 -58°	0.009
5	H19-N1-C2-C3 57°; N1-C2-C3-N4 1°; C5-C6-C7-C8 -92°; C6-C7-C8-C9 179°; C7-C8-C9-C10 -63°	0.028

### CC(C)[C@@H](C)O

conformer	shape	energy above the lowest (eV)
1	C1-C2-C4-C5 -179°; C2-C4-O6-H18 -176°	0.000
2	C1-C2-C4-C5 -58°; C2-C4-O6-H18 64°	0.005
3	C1-C2-C4-C5 68°; C2-C4-O6-H18 56°	0.012

18
CC(C)[C@@H](C)O conformer 1, 0.000 eV
C 0.84 -1.12 1.35
C -0.20 -0.47 0.45
C -0.64 -1.45 -0.63
C 0.35 0.82 -0.15
C -0.65 1.54 -1.05
O 0.72 1.65 0.94
H 1.72 -1.41 0.77
H 1.16 -0.45 2.14
H 0.44 -2.03 1.81
H -1.06 -0.19 1.06
H -0.95 -2.39 -0.18
H 0.18 -1.66 -1.32
H -1.48 -1.07 -1.21
H 1.24 0.56 -0.74
H -0.24 2.50 -1.37
H -1.58 1.72 -0.51
H -0.86 0.96 -1.95
H 1.01 2.49 0.59

18
CC(C)[C@@H](C)O conformer 2, 0.005 eV
C -0.43 -0.75 1.36
C 0.49 0.07 0.46
C 0.64 1.48 1.00
C 0.02 0.09 -1.00
C -0.10 -1.28 -1.62
O -1.26 0.70 -1.14
H -0.44 -1.80 1.09
H -1.46 -0.38 1.30
H -0.11 -0.68 2.40
H 1.48 -0.40 0.46
H -0.33 1.97 1.10
H 1.09 1.48 1.99
H 1.26 2.09 0.35
H 0.76 0.67 -1.56
H -0.91 -1.84 -1.15
H 0.83 -1.84 -1.50
H -0.32 -1.19 -2.68
H -1.19 1.62 -0.87

18
CC(C)[C@@H](C)O conformer 3, 0.012 eV
C -1.76 -0.10 -0.23
C -0.38 0.52 -0.41
C 0.34 -0.06 -1.62
C 0.45 0.42 0.88
C 0.86 -0.99 1.25
O 1.66 1.16 0.77
H -2.26 0.28 0.66
H -1.69 -1.19 -0.14
H -2.39 0.12 -1.09
H -0.52 1.60 -0.58
H -0.20 0.19 -2.53
H 1.35 0.33 -1.70
H 0.39 -1.15 -1.55
H -0.16 0.83 1.69
H 1.50 -1.42 0.48
H -0.01 -1.63 1.38
H 1.41 -0.97 2.19
H 1.43 2.07 0.55